**Conformers (calculated, gas phase, atoms numbered as in the SMILES, hydrogens last, machine-learned potential, ±0.4 kJ/mol)**

c1cc(SCC[C@@]23CC[C@@H]2CS[C@@H]2CCCC[C@@H]23)cs1:

| conformer | shape | ΔE (kJ/mol) |
| --- | --- | --- |
| 1 | C2-C3-S4-C5 42°; C3-S4-C5-C6 61°; S4-C5-C6-C7 61°; C5-C6-C7-C8 51° | 0.00 |
| 2 | C2-C3-S4-C5 32°; C3-S4-C5-C6 62°; S4-C5-C6-C7 56°; C5-C6-C7-C8 49° | 0.18 |

c1cc(SCC[C@@]23CC[C@@H]2CS[C@@H]2CCCC[C@H]23)cs1:

| conformer | shape | ΔE (kJ/mol) |
| --- | --- | --- |
| 1 | C2-C3-S4-C5 176°; C3-S4-C5-C6 -70°; S4-C5-C6-C7 -103°; C5-C6-C7-C8 -162° | 0.00 |
| 2 | C2-C3-S4-C5 -64°; C3-S4-C5-C6 -66°; S4-C5-C6-C7 166°; C5-C6-C7-C8 -166° | 13.28 |
| 3 | C2-C3-S4-C5 67°; C3-S4-C5-C6 62°; S4-C5-C6-C7 176°; C5-C6-C7-C8 -63° | 14.36 |
| 4 | C2-C3-S4-C5 92°; C3-S4-C5-C6 -69°; S4-C5-C6-C7 165°; C5-C6-C7-C8 39° | 14.98 |
| 5 | C2-C3-S4-C5 67°; C3-S4-C5-C6 65°; S4-C5-C6-C7 -178°; C5-C6-C7-C8 -52° | 15.89 |